**Enthalpies of homolysis (calculated, isolated molecules, 298.15 K, machine-learned potential, ±2 kJ/mol)**

CN(C)c1c[nH]c(C(N)=O)n1

bond,radicals formed,enthalpy of homolysis (kJ/mol)
C-N,methyl radical ([CH3]) + C[N]c1c[nH]c(C(N)=O)n1,288.1
N-H,CN(C)C1=C[N]C(C(N)=O)=N1 + hydrogen atom ([H]),359.7
C-H,[CH2]N(C)c1c[nH]c(C(N)=O)n1 + hydrogen atom ([H]),384.0
C-N,C[N]C + NC(=O)c1n[c]c[nH]1,426.2
C-N,CN(C)c1c[nH]c([C]=O)n1 + amino radical ([NH2]),439.3
C-H,CN(C)c1[c][nH]c(C(N)=O)n1 + hydrogen atom ([H]),464.2
C-C,CN(C)c1c[nH][c]n1 + N[C]=O,468.0
N-H,CN(C)c1c[nH]c(C([NH])=O)n1 + hydrogen atom ([H]),483.4

CN(C)c1c[nH]c(C=O)n1

bond,radicals formed,enthalpy of homolysis (kJ/mol)
C-N,methyl radical ([CH3]) + C[N]c1c[nH]c(C=O)n1,292.2
N-H,CN(C)C1=C[N]C(C=O)=N1 + hydrogen atom ([H]),350.6
C-H,[CH2]N(C)c1c[nH]c(C=O)n1 + hydrogen atom ([H]),383.6
C-H,CN(C)c1c[nH]c([C]=O)n1 + hydrogen atom ([H]),393.4
C-N,C[N]C + O=Cc1n[c]c[nH]1,427.5
C-C,CN(C)c1c[nH][c]n1 + formyl radical ([CH]=O),445.5
C-H,CN(C)c1[c][nH]c(C=O)n1 + hydrogen atom ([H]),461.2

CN(C)c1c[nH]c(CN)n1

bond,radicals formed,enthalpy of homolysis (kJ/mol)
C-N,methyl radical ([CH3]) + C[N]c1c[nH]c(CN)n1,281.5
C-N,[CH2]c1nc(N(C)C)c[nH]1 + amino radical ([NH2]),306.1
N-H,CN(C)C1=C[N]C(CN)=N1 + hydrogen atom ([H]),335.1
C-H,CN(C)c1c[nH]c([CH]N)n1 + hydrogen atom ([H]),339.4
C-H,[CH2]N(C)c1c[nH]c(CN)n1 + hydrogen atom ([H]),383.9
N-H,CN(C)c1c[nH]c(C[NH])n1 + hydrogen atom ([H]),417.3
C-N,C[N]C + NCc1n[c]c[nH]1,423.5
C-C,CN(C)c1c[nH][c]n1 + [CH2]N,433.0
C-H,CN(C)c1[c][nH]c(CN)n1 + hydrogen atom ([H]),456.9

CN(C)c1c[nH]c(Cc2ccccc2)n1

bond,radicals formed,enthalpy of homolysis (kJ/mol)
C-N,methyl radical ([CH3]) + C[N]c1c[nH]c(Cc2ccccc2)n1,282.3
N-H,CN(C)C1=C[N]C(Cc2ccccc2)=N1 + hydrogen atom ([H]),332.3
C-H,CN(C)c1c[nH]c([CH]c2ccccc2)n1 + hydrogen atom ([H]),339.8
C-C,[CH2]c1nc(N(C)C)c[nH]1 + phenyl radical ([c]1ccccc1),374.9
C-H,[CH2]N(C)c1c[nH]c(Cc2ccccc2)n1 + hydrogen atom ([H]),382.4
C-C,CN(C)c1c[nH][c]n1 + benzyl radical ([CH2]c1ccccc1),410.1
C-N,C[N]C + [c]1c[nH]c(Cc2ccccc2)n1,424.0
C-H,CN(C)c1[c][nH]c(Cc2ccccc2)n1 + hydrogen atom ([H]),455.5
C-H,CN(C)c1c[nH]c(Cc2c[c]ccc2)n1 + hydrogen atom ([H]),471.3
C-H,CN(C)c1c[nH]c(Cc2[c]cccc2)n1 + hydrogen atom ([H]),471.7
C-H,CN(C)c1c[nH]c(Cc2cc[c]cc2)n1 + hydrogen atom ([H]),472.5

CN(C)c1c[nH]c(Cl)n1

bond,radicals formed,enthalpy of homolysis (kJ/mol)
C-N,methyl radical ([CH3]) + C[N]c1c[nH]c(Cl)n1,284.5
N-H,CN(C)C1=C[N]C(Cl)=N1 + hydrogen atom ([H]),321.1
C-H,[CH2]N(C)c1c[nH]c(Cl)n1 + hydrogen atom ([H]),384.0
C-Cl,CN(C)c1c[nH][c]n1 + chlorine atom ([Cl]),415.2
C-N,C[N]C + Clc1n[c]c[nH]1,427.9
C-H,CN(C)c1[c][nH]c(Cl)n1 + hydrogen atom ([H]),450.8

CN(C)c1c[nH]c(F)n1

bond,radicals formed,enthalpy of homolysis (kJ/mol)
C-N,methyl radical ([CH3]) + C[N]c1c[nH]c(F)n1,281.1
N-H,CN(C)C1=C[N]C(F)=N1 + hydrogen atom ([H]),310.6
C-H,[CH2]N(C)c1c[nH]c(F)n1 + hydrogen atom ([H]),384.9
C-N,C[N]C + Fc1n[c]c[nH]1,429.1
C-H,CN(C)c1[c][nH]c(F)n1 + hydrogen atom ([H]),450.2
C-F,CN(C)c1c[nH][c]n1 + fluorine atom ([F]),542.2

CN(C)c1c[nH]c(N(C)C)n1

bond,radicals formed,enthalpy of homolysis (kJ/mol)
C-N,C[N]c1nc(N(C)C)c[nH]1 + methyl radical ([CH3]),254.3
C-N,methyl radical ([CH3]) + C[N]c1c[nH]c(N(C)C)n1,273.2
N-H,CN(C)C1=C[N]C(N(C)C)=N1 + hydrogen atom ([H]),286.3
C-H,[CH2]N(C)c1nc(N(C)C)c[nH]1 + hydrogen atom ([H]),380.2
C-H,[CH2]N(C)c1c[nH]c(N(C)C)n1 + hydrogen atom ([H]),382.7
C-N,C[N]C + CN(C)c1n[c]c[nH]1,425.3
C-N,CN(C)c1c[nH][c]n1 + C[N]C,427.6
C-H,CN(C)c1[c][nH]c(N(C)C)n1 + hydrogen atom ([H]),437.4

CN(C)c1c[nH]c(N)n1

bond,radicals formed,enthalpy of homolysis (kJ/mol)
C-N,methyl radical ([CH3]) + C[N]c1c[nH]c(N)n1,274.9
N-H,CN(C)C1=C[N]C(N)=N1 + hydrogen atom ([H]),294.5
N-H,CN(C)c1c[nH]c([NH])n1 + hydrogen atom ([H]),330.2
C-H,[CH2]N(C)c1c[nH]c(N)n1 + hydrogen atom ([H]),382.9
C-N,C[N]C + Nc1n[c]c[nH]1,425.4
C-H,CN(C)c1[c][nH]c(N)n1 + hydrogen atom ([H]),440.5
C-N,CN(C)c1c[nH][c]n1 + amino radical ([NH2]),460.0